## Proton affinities (computed, isolated molecules, 298.15 K, ±0.5 kcal/mol)

### 2-acetamidothiophene (CC(=O)Nc1cccs1)

ion formed	atom	proton affinity (kcal/mol)
CC(=[OH+])Nc1cccs1	O	210.1

### CC(=O)Oc1ccc(-c2ccncc2)s1

ion formed	atom	proton affinity (kcal/mol)
CC(=O)Oc1ccc(-c2cc[nH+]cc2)s1	N	231.7
CC(=[OH+])Oc1ccc(-c2ccncc2)s1	O	195.0

### CC(=O)Oc1ccc(C#N)s1

ion formed	atom	proton affinity (kcal/mol)
CC(=O)Oc1ccc(C#[NH+])s1	N	197.5
CC(=[OH+])Oc1ccc(C#N)s1	O	185.3

### CC(=O)Oc1ccc(C(C)(C)C)s1

ion formed	atom	proton affinity (kcal/mol)
CC(=[OH+])Oc1ccc(C(C)(C)C)s1	O	200.4

### CC(=O)Oc1ccc(C(F)(F)F)s1

ion formed	atom	proton affinity (kcal/mol)
CC(=[OH+])Oc1ccc(C(F)(F)F)s1	O	189.2

### CC(=O)Oc1ccc(C(N)=O)s1

ion formed	atom	proton affinity (kcal/mol)
CC(=O)Oc1ccc(C(N)=[OH+])s1	O	214.6
CC(=[OH+])Oc1ccc(C(N)=O)s1	O	194.4

### CC(=O)Oc1ccc(C2CO2)s1

ion formed	atom	proton affinity (kcal/mol)
CC(=[OH+])Oc1ccc(C2CO2)s1	O	197.9

### CC(=O)Oc1ccc(C=O)s1

ion formed	atom	proton affinity (kcal/mol)
CC(=O)Oc1ccc(C=[OH+])s1	O	210.0
CC(=[OH+])Oc1ccc(C=O)s1	O	189.5